Molecules relaxed and distorted, computed positions (Å). Atoms in the order of the SMILES, hydrogens last

**CC(C)[C@@H]1CC[C@H](C(F)(F)F)CC1**

502 meV higher:
{"atoms": ["C", "C", "C", "C", "C", "C", "C", "C", "F", "F", "F", "C", "C", "H", "H", "H", "H", "H", "H", "H", "H", "H", "H", "H", "H", "H", "H", "H", "H", "H"],
 "positions": [[0.105, 1.257, 2.53], [0.174, 1.348, 0.982], [0.089, 2.818, 0.545], [-0.971, 0.526, 0.399], [-1.045, -0.954, 0.858], [0.159, -1.711, 0.279], [0.2, -1.633, -1.246], [1.345, -2.422, -1.862], [2.52, -1.859, -1.441], [1.347, -2.381, -3.153], [1.369, -3.673, -1.449], [0.153, -0.173, -1.732], [-0.985, 0.556, -1.14], [0.287, 0.252, 2.911], [0.913, 1.989, 2.961], [-0.863, 1.622, 2.925], [1.108, 0.935, 0.711], [0.875, 3.385, 1.041], [0.295, 2.94, -0.488], [-0.822, 3.241, 0.796], [-1.898, 1.031, 0.744], [-1.927, -1.411, 0.484], [-1.04, -1.004, 1.952], [1.079, -1.326, 0.672], [0.133, -2.775, 0.597], [-0.7, -2.135, -1.663], [1.091, 0.257, -1.476], [0.082, -0.195, -2.816], [-1.046, 1.584, -1.523], [-1.943, 0.093, -1.458]]}

Relaxed:
{"atoms": ["C", "C", "C", "C", "C", "C", "C", "C", "F", "F", "F", "C", "C", "H", "H", "H", "H", "H", "H", "H", "H", "H", "H", "H", "H", "H", "H", "H", "H", "H"],
 "positions": [[0.125, 1.278, 2.538], [0.156, 1.335, 1.013], [0.12, 2.792, 0.559], [-1.003, 0.529, 0.399], [-1.023, -0.939, 0.838], [0.158, -1.726, 0.277], [0.176, -1.645, -1.25], [1.354, -2.394, -1.818], [2.526, -1.871, -1.425], [1.354, -2.383, -3.158], [1.357, -3.681, -1.441], [0.16, -0.197, -1.738], [-1.02, 0.558, -1.133], [0.308, 0.276, 2.92], [0.885, 1.936, 2.96], [-0.847, 1.61, 2.913], [1.106, 0.907, 0.684], [0.884, 3.371, 1.077], [0.295, 2.898, -0.51], [-0.851, 3.24, 0.788], [-1.926, 1.0, 0.756], [-1.951, -1.392, 0.475], [-1.043, -1.025, 1.924], [1.097, -1.33, 0.669], [0.097, -2.768, 0.589], [-0.708, -2.159, -1.64], [1.099, 0.286, -1.461], [0.099, -0.175, -2.826], [-1.038, 1.58, -1.507], [-1.948, 0.089, -1.473]]}

**CC(=O)O[C@H]1C[C@@H]1/C=C\Cc1ccccc1**

Relaxed:
{"atoms": ["C", "C", "O", "O", "C", "C", "C", "C", "C", "C", "C", "C", "C", "C", "C", "C", "H", "H", "H", "H", "H", "H", "H", "H", "H", "H", "H", "H", "H", "H", "H", "H"],
 "positions": [[3.023, -1.088, 1.375], [2.159, 0.134, 1.322], [1.403, 0.494, 2.188], [2.323, 0.786, 0.154], [1.457, 1.884, -0.057], [1.5, 2.443, -1.432], [0.293, 1.656, -0.977], [-1.004, 2.337, -0.737], [-1.935, 1.894, 0.114], [-1.782, 0.68, 0.992], [-1.56, -0.633, 0.272], [-0.823, -1.639, 0.897], [-0.624, -2.869, 0.279], [-1.158, -3.111, -0.982], [-1.895, -2.115, -1.614], [-2.095, -0.888, -0.99], [2.578, -1.848, 0.732], [3.067, -1.456, 2.394], [4.018, -0.869, 0.999], [1.339, 2.526, 0.802], [1.393, 3.513, -1.534], [2.171, 1.968, -2.131], [0.238, 0.642, -1.354], [-1.203, 3.239, -1.306], [-2.855, 2.459, 0.201], [-2.669, 0.582, 1.62], [-0.939, 0.835, 1.67], [-0.396, -1.449, 1.874], [-0.049, -3.636, 0.781], [-1.001, -4.065, -1.467], [-2.315, -2.293, -2.594], [-2.658, -0.114, -1.495]]}

383 meV higher:
{"atoms": ["C", "C", "O", "O", "C", "C", "C", "C", "C", "C", "C", "C", "C", "C", "C", "C", "H", "H", "H", "H", "H", "H", "H", "H", "H", "H", "H", "H", "H", "H", "H", "H"],
 "positions": [[3.023, -1.088, 1.375], [2.159, 0.134, 1.322], [1.403, 0.494, 2.188], [2.323, 0.786, 0.154], [1.457, 1.884, -0.057], [1.5, 2.443, -1.432], [0.293, 1.656, -0.977], [-1.004, 2.337, -0.737], [-1.935, 1.894, 0.114], [-1.782, 0.68, 0.992], [-1.56, -0.633, 0.272], [-0.823, -1.639, 0.897], [-0.624, -2.869, 0.279], [-1.158, -3.111, -0.982], [-1.895, -2.115, -1.614], [-2.095, -0.888, -0.99], [2.578, -1.848, 0.732], [3.067, -1.456, 2.394], [4.018, -0.869, 0.999], [1.339, 2.526, 0.802], [1.393, 3.513, -1.534], [2.171, 1.968, -2.131], [0.245, 0.765, -1.308], [-1.203, 3.239, -1.306], [-2.855, 2.459, 0.201], [-2.669, 0.582, 1.62], [-0.939, 0.835, 1.67], [-0.396, -1.449, 1.874], [-0.049, -3.636, 0.781], [-1.001, -4.065, -1.467], [-2.315, -2.293, -2.594], [-2.658, -0.114, -1.495]]}